# Calculated conformers (gas phase, atoms numbered as in the SMILES, hydrogens last, from a machine-learned potential, ±0.1 kcal/mol)

## O=C/C=C/[N+](=O)[O-]

{"conformer": "1", "shape": "O1-C2-C3-C4 180°; C3-C4-N5-O6 -180°", "energy_above_the_lowest_kcal_per_mol": 0.00}
{"conformer": "2", "shape": "O1-C2-C3-C4 0°; C3-C4-N5-O6 1°", "energy_above_the_lowest_kcal_per_mol": 1.12}

## O=C(N[C@@H]1c2nc[nH]c2[C@@H]1/C=N/[C@H]1CCCNC1)c1ncncn1

{"conformer": "1", "shape": "O1-C2-N3-C4 4°; C2-N3-C4-C5 171°; C9-C10-C11-N12 2°; C11-N12-C13-C14 113°; O1-C2-C19-N20 5°; N12 on C13 equatorial", "energy_above_the_lowest_kcal_per_mol": 0.00}
{"conformer": "2", "shape": "O1-C2-N3-C4 7°; C2-N3-C4-C5 180°; C9-C10-C11-N12 145°; C11-N12-C13-C14 124°; O1-C2-C19-N20 -176°; N12 on C13 equatorial", "energy_above_the_lowest_kcal_per_mol": 2.31}
{"conformer": "3", "shape": "O1-C2-N3-C4 6°; C2-N3-C4-C5 179°; C9-C10-C11-N12 142°; C11-N12-C13-C14 124°; O1-C2-C19-N20 -176°; N12 on C13 equatorial", "energy_above_the_lowest_kcal_per_mol": 2.33}
{"conformer": "4", "shape": "O1-C2-N3-C4 0°; C2-N3-C4-C5 47°; C9-C10-C11-N12 -176°; C11-N12-C13-C14 132°; O1-C2-C19-N20 3°; N12 on C13 equatorial", "energy_above_the_lowest_kcal_per_mol": 3.04}

## O=C(N[C@@H]1c2nc[nH]c2[C@@H]1/C=N\[C@@H]1CCCNC1)c1ncncn1

{"conformer": "1", "shape": "O1-C2-N3-C4 3°; C2-N3-C4-C5 -172°; C9-C10-C11-N12 143°; C11-N12-C13-C14 -150°; O1-C2-C19-N20 -176°; N12 on C13 equatorial", "energy_above_the_lowest_kcal_per_mol": 0.00}
{"conformer": "2", "shape": "O1-C2-N3-C4 -1°; C2-N3-C4-C5 179°; C9-C10-C11-N12 87°; C11-N12-C13-C14 -137°; O1-C2-C19-N20 -177°; N12 on C13 equatorial", "energy_above_the_lowest_kcal_per_mol": 2.76}
{"conformer": "3", "shape": "O1-C2-N3-C4 -1°; C2-N3-C4-C5 43°; C9-C10-C11-N12 -174°; C11-N12-C13-C14 -106°; O1-C2-C19-N20 177°; N12 on C13 equatorial", "energy_above_the_lowest_kcal_per_mol": 2.79}
{"conformer": "4", "shape": "O1-C2-N3-C4 8°; C2-N3-C4-C5 -179°; C9-C10-C11-N12 167°; C11-N12-C13-C14 -95°; O1-C2-C19-N20 0°", "energy_above_the_lowest_kcal_per_mol": 6.04}

## COCC[C@@H](CC=O)C(C)(C)C

{"conformer": "1", "shape": "C1-O2-C3-C4 -178°; O2-C3-C4-C5 53°; C3-C4-C5-C6 48°; C4-C5-C6-C7 -85°; C5-C6-C7-O8 133°", "energy_above_the_lowest_kcal_per_mol": 0.00}
{"conformer": "2", "shape": "C1-O2-C3-C4 -179°; O2-C3-C4-C5 178°; C3-C4-C5-C6 59°; C4-C5-C6-C7 -91°; C5-C6-C7-O8 -10°", "energy_above_the_lowest_kcal_per_mol": 2.37}
{"conformer": "3", "shape": "C1-O2-C3-C4 177°; O2-C3-C4-C5 177°; C3-C4-C5-C6 128°; C4-C5-C6-C7 -68°; C5-C6-C7-O8 -6°", "energy_above_the_lowest_kcal_per_mol": 2.41}
{"conformer": "4", "shape": "C1-O2-C3-C4 69°; O2-C3-C4-C5 50°; C3-C4-C5-C6 55°; C4-C5-C6-C7 -86°; C5-C6-C7-O8 135°", "energy_above_the_lowest_kcal_per_mol": 2.83}

## COC(=O)CC(=O)/N=C\S

{"conformer": "1", "shape": "C1-O2-C3-O4 -1°; O2-C3-C5-C6 169°; C3-C5-C6-O7 105°; C5-C6-N8-C9 127°; N8-C9-S10-H17 2°", "energy_above_the_lowest_kcal_per_mol": 0.00}
{"conformer": "2", "shape": "C1-O2-C3-O4 -2°; O2-C3-C5-C6 -38°; C3-C5-C6-O7 125°; C5-C6-N8-C9 129°; N8-C9-S10-H17 9°", "energy_above_the_lowest_kcal_per_mol": 0.28}
{"conformer": "3", "shape": "C1-O2-C3-O4 -3°; O2-C3-C5-C6 -78°; C3-C5-C6-O7 -8°; C5-C6-N8-C9 -134°; N8-C9-S10-H17 -12°", "energy_above_the_lowest_kcal_per_mol": 1.02}
{"conformer": "4", "shape": "C1-O2-C3-O4 4°; O2-C3-C5-C6 75°; C3-C5-C6-O7 9°; C5-C6-N8-C9 124°; N8-C9-S10-H17 11°", "energy_above_the_lowest_kcal_per_mol": 1.06}

## CC(=O)C[C@@H]1NC(=O)[C@@H]1[S@@](C)=O

{"conformer": "1", "shape": "C1-C2-C4-C5 -174°; C2-C4-C5-N6 -67°; C7-C9-S10-C11 75°", "energy_above_the_lowest_kcal_per_mol": 0.00}
{"conformer": "2", "shape": "C1-C2-C4-C5 -172°; C2-C4-C5-N6 -66°; C7-C9-S10-C11 75°", "energy_above_the_lowest_kcal_per_mol": 0.00}
{"conformer": "3", "shape": "C1-C2-C4-C5 -153°; C2-C4-C5-N6 -177°; C7-C9-S10-C11 79°", "energy_above_the_lowest_kcal_per_mol": 1.32}